Calculated bond dissociation enthalpy by substituent (gas phase, 298.15 K, ±0.5 kcal/mol)

| substituent | molecule | product | bond dissociation enthalpy (kcal/mol) |
| --- | --- | --- | --- |
| 2-hydroxyethyl | O=C(O)CCc1cccc(CCO)c1 | O=C(O)CCc1c[c]cc(CCO)c1 + [H] | 110.1 |
| dihydroxyboryl | O=C(O)CCc1cccc(B(O)O)c1 | O=C(O)CCc1c[c]cc(B(O)O)c1 + [H] | 111.9 |
| amino | Nc1cccc(CCC(=O)O)c1 | Nc1c[c]cc(CCC(=O)O)c1 + [H] | 112.3 |
| cyclopropyl | O=C(O)CCc1cccc(C2CC2)c1 | O=C(O)CCc1c[c]cc(C2CC2)c1 + [H] | 112.4 |
| methoxy | COc1cccc(CCC(=O)O)c1 | COc1c[c]cc(CCC(=O)O)c1 + [H] | 112.5 |